Calculated acidities of Oc1nc(C(F)(F)F)co1 (isolated molecules, 298.15 K, ±0.02 eV):

ion formed	atom	deprotonation enthalpy (eV)
[O-]c1nc(C(F)(F)F)co1	O	13.967